Geometry and vibrations (calculated, isolated molecules, Å, at the energy minimum)

**CN[C@@]12C[C@@H](C=O)CC[C@H]1CC[C@H]2C, C12H21NO**

35
C12H21NO
C 0.5145 -1.9730 1.0662
N -0.1327 -0.6711 1.1263
C -0.4453 0.0929 -0.0875
C -0.8358 1.4728 0.4390
C 0.3636 2.1344 1.1342
C 0.6464 1.5045 2.4814
O 1.7480 1.3700 2.9569
C 1.6203 2.1827 0.2642
C 1.9749 0.8153 -0.3251
C 0.7499 0.2694 -1.0330
C 0.8236 -1.0154 -1.8612
C -0.6451 -1.4995 -1.9430
C -1.4767 -0.5633 -1.0331
C -2.6426 -1.2504 -0.3447
H 1.5496 -1.8658 0.7519
H 0.5257 -2.3829 2.0747
H 0.0285 -2.7009 0.4087
H -0.9885 -0.7582 1.6592
H -1.1731 2.1003 -0.3885
H -1.6724 1.3936 1.1426
H 0.0702 3.1625 1.3840
H -0.2541 1.2548 3.0736
H 1.4502 2.8859 -0.5555
H 2.4465 2.5644 0.8623
H 2.2966 0.1441 0.4718
H 2.8083 0.9201 -1.0226
H 0.4174 1.0510 -1.7295
H 1.4575 -1.7642 -1.3901
H 1.2450 -0.8186 -2.8464
H -0.7342 -2.5317 -1.6030
H -1.0207 -1.4761 -2.9654
H -1.8752 0.2450 -1.6547
H -3.3588 -1.6228 -1.0772
H -2.3046 -2.1033 0.2455
H -3.1767 -0.5665 0.3181

Frequencies (harmonic, cm-1): 74, 104, 114, 163, 191, 200, 232, 239, 254, 286, 299, 312, 328, 347, 373, 400, 455, 494, 536, 557, 616, 634, 682, 707, 757, 783, 823, 852, 884, 895, 935, 952, 962, 977, 995, 1007, 1029, 1064, 1078, 1103, 1110, 1117, 1121, 1140, 1153, 1160, 1176, 1183, 1210, 1239, 1259, 1262, 1283, 1303, 1316, 1326, 1334, 1343, 1361, 1370, 1380, 1381, 1389, 1408, 1416, 1418, 1463, 1478, 1487, 1491, 1496, 1503, 1506, 1511, 1515, 1523, 1543, 1771, 2904, 2974, 2993, 3005, 3007, 3013, 3025, 3031, 3045, 3050, 3067, 3070, 3087, 3093, 3096, 3097, 3105, 3106, 3112, 3133, 3519
Zero-point energy: 8.658 eV
Entropy at 298.15 K (vibrations below 60 cm^-1 counted as 60): 466.9 J/(mol K)
Rotational constants (GHz): 1.124, 0.573, 0.529

**CN[C@@]12C[C@H](CO)C[C@@H](OC(F)(F)F)[C@@H]1CCO2, C11H18F3NO3**

36
C11H18F3NO3
C 0.8512 -3.1576 0.8920
N 0.5912 -1.8134 1.3923
C 0.4497 -0.7810 0.3775
C -0.5747 -1.0871 -0.7076
C -0.8605 0.0604 -1.6999
C -0.1145 -0.0993 -3.0225
O 1.2796 0.1093 -2.9326
C -0.5963 1.4458 -1.0973
C -0.7783 1.4654 0.4031
O -2.1350 1.0019 0.6776
C -2.8224 1.7285 1.5565
F -4.0000 1.1585 1.7481
F -2.2081 1.8266 2.7468
F -3.0305 2.9852 1.1405
C 0.2132 0.5562 1.1165
C 1.6154 1.1935 1.1875
C 2.5416 0.1245 0.6161
O 1.7125 -0.6296 -0.2675
H 0.0308 -3.5906 0.3123
H 1.0538 -3.8100 1.7383
H 1.7392 -3.1317 0.2647
H -0.2244 -1.8065 1.9896
H -1.5000 -1.3567 -0.1969
H -0.2431 -1.9693 -1.2576
H -1.9221 -0.0053 -1.9472
H -0.3310 -1.0954 -3.4256
H -0.4872 0.6334 -3.7401
H 1.5855 -0.2761 -2.1004
H -1.2506 2.1866 -1.5560
H 0.4313 1.7412 -1.3150
H -0.6830 2.4805 0.7886
H -0.1662 0.3537 2.1165
H 1.8854 1.4712 2.2034
H 1.6553 2.0921 0.5713
H 3.3643 0.5228 0.0284
H 2.9280 -0.5276 1.3989

Frequencies (harmonic, cm-1): 30, 36, 66, 70, 110, 131, 136, 173, 183, 206, 209, 236, 263, 304, 314, 325, 376, 400, 418, 457, 489, 501, 548, 567, 614, 622, 630, 641, 655, 687, 722, 766, 792, 808, 866, 885, 890, 929, 956, 970, 990, 1006, 1025, 1037, 1050, 1076, 1081, 1093, 1136, 1142, 1151, 1172, 1177, 1181, 1186, 1198, 1228, 1246, 1265, 1269, 1276, 1283, 1300, 1310, 1325, 1330, 1360, 1367, 1378, 1386, 1391, 1402, 1410, 1430, 1452, 1478, 1480, 1489, 1492, 1504, 1510, 1521, 1522, 1533, 2993, 3008, 3043, 3053, 3056, 3061, 3065, 3069, 3082, 3094, 3095, 3100, 3106, 3121, 3135, 3137, 3543, 3695
Zero-point energy: 8.188 eV
Entropy at 298.15 K (vibrations below 60 cm^-1 counted as 60): 545.0 J/(mol K)
Rotational constants (GHz): 0.613, 0.301, 0.264

**CN[C@@]12C[C@@](Cl)(NN)N[C@@H]1[C@@H](C(C)C)N2, C9H20ClN5**

35
C9H20ClN5
C 0.0848 0.1843 3.0804
N 1.1933 0.3636 2.1556
C 0.8443 0.3543 0.7585
C 2.1165 0.3995 -0.0876
C 1.8090 -0.4260 -1.3307
Cl 1.2170 0.7743 -2.6654
N 2.9068 -1.1611 -1.8457
N 4.0118 -0.3094 -2.1186
N 0.7321 -1.3245 -1.0274
C -0.0267 -0.7696 0.0882
C -1.0352 0.3345 -0.2782
C -2.4397 0.1871 0.2779
C -3.1572 -0.9672 -0.4100
C -3.2063 1.4918 0.1168
N -0.2090 1.3370 0.4483
H -0.6077 1.0129 2.9640
H -0.4700 -0.7506 2.9307
H 0.4711 0.1933 4.0970
H 1.9177 -0.3193 2.3312
H 2.9264 -0.1138 0.4341
H 2.4436 1.4102 -0.3071
H 2.5952 -1.6541 -2.6770
H 4.8346 -0.8906 -2.1752
H 3.8788 0.1656 -3.0059
H 1.1371 -2.2201 -0.7884
H -0.4186 -1.5660 0.7178
H -1.0796 0.4984 -1.3565
H -2.3508 -0.0325 1.3470
H -4.1577 -1.1025 0.0004
H -2.6150 -1.9062 -0.2939
H -3.2562 -0.7711 -1.4791
H -4.1990 1.4215 0.5616
H -2.6717 2.3117 0.5948
H -3.3292 1.7310 -0.9417
H 0.1097 2.1135 -0.1160

Frequencies (harmonic, cm-1): 59, 71, 83, 104, 129, 150, 156, 197, 210, 222, 233, 252, 274, 294, 304, 333, 352, 368, 384, 402, 426, 455, 506, 515, 535, 614, 638, 690, 718, 751, 793, 855, 868, 891, 910, 923, 931, 950, 969, 985, 1003, 1025, 1057, 1073, 1110, 1117, 1142, 1149, 1157, 1163, 1175, 1192, 1204, 1215, 1229, 1261, 1272, 1300, 1318, 1336, 1351, 1359, 1375, 1385, 1401, 1414, 1422, 1448, 1459, 1471, 1490, 1494, 1497, 1504, 1505, 1510, 1520, 1532, 1666, 2975, 3018, 3025, 3028, 3062, 3066, 3096, 3097, 3100, 3104, 3109, 3118, 3147, 3154, 3459, 3470, 3540, 3541, 3543, 3598
Zero-point energy: 8.372 eV
Entropy at 298.15 K (vibrations below 60 cm^-1 counted as 60): 527.7 J/(mol K)
Rotational constants (GHz): 0.805, 0.391, 0.319

**CN[C@@]12C[C@@](Cl)(NN)N[C@H]1[C@H](C(C)C)N2, C9H20ClN5**

35
C9H20ClN5
C -0.7017 1.1792 2.7186
N -0.0879 0.1926 1.8417
C -0.1951 0.5649 0.4309
C 0.7091 1.7489 0.0839
C 2.0648 0.9613 0.0094
Cl 2.9410 1.4506 -1.5908
N 2.9182 1.2132 1.1112
N 3.3362 2.5674 1.1694
N 1.7916 -0.4831 -0.0554
C 0.3969 -0.4717 -0.4750
C -0.9224 -1.2520 -0.2623
C -1.5298 -2.0985 -1.3652
C -1.4398 -1.4658 -2.7477
C -2.9835 -2.3972 -1.0092
N -1.5223 0.1413 -0.0917
H -0.2749 2.1858 2.6352
H -0.5992 0.8497 3.7501
H -1.7687 1.2528 2.5045
H 0.8914 0.0895 2.0801
H 0.7985 2.5411 0.8207
H 0.4645 2.1719 -0.8854
H 3.6898 0.5536 1.0890
H 3.6968 2.7351 2.0969
H 4.0673 2.7439 0.4873
H 2.4141 -0.9148 -0.7243
H 0.3169 -0.0754 -1.4912
H -0.9243 -1.7873 0.6862
H -0.9762 -3.0435 -1.3738
H -1.9692 -2.0801 -3.4760
H -1.8928 -0.4746 -2.7405
H -0.4090 -1.3681 -3.0871
H -3.5610 -1.4714 -0.9889
H -3.0638 -2.8722 -0.0308
H -3.4383 -3.0583 -1.7464
H -2.2375 0.1710 0.6266

Frequencies (harmonic, cm-1): 46, 63, 81, 104, 130, 156, 173, 194, 213, 233, 251, 256, 278, 285, 304, 324, 359, 370, 390, 418, 464, 498, 518, 557, 596, 621, 654, 696, 778, 789, 808, 829, 854, 862, 902, 908, 928, 941, 960, 976, 1000, 1047, 1062, 1076, 1108, 1116, 1132, 1143, 1156, 1159, 1179, 1190, 1197, 1224, 1238, 1271, 1289, 1312, 1326, 1334, 1344, 1358, 1369, 1380, 1403, 1404, 1421, 1460, 1474, 1484, 1492, 1495, 1498, 1502, 1509, 1513, 1523, 1530, 1664, 2984, 3013, 3028, 3029, 3037, 3068, 3091, 3103, 3107, 3108, 3111, 3118, 3120, 3169, 3456, 3470, 3504, 3518, 3550, 3596
Zero-point energy: 8.389 eV
Entropy at 298.15 K (vibrations below 60 cm^-1 counted as 60): 524.6 J/(mol K)
Rotational constants (GHz): 0.875, 0.363, 0.285